# Electron affinities of radicals, calculated (isolated molecules, 298.15 K, from a machine-learned potential, ±3 kJ/mol)

radical: anion; electron affinity (kJ/mol)
[NH]Cc1ccnc(Cc2ccccc2)c1: [NH-]Cc1ccnc(Cc2ccccc2)c1; 125.7